Calculated positions (pm), a relaxed molecule. Atoms in no particular order

22
C9H12O
C 111.6 -235.2 18.5
H -219.1 121.8 94.7
C -210.5 180.4 4.4
H 47.6 -247.0 -67.7
H -286.2 165.1 -205.0
H 179.6 -48.9 -152.8
H -34.6 30.3 142.9
C 21.4 -10.1 59.2
H 261.2 -24.0 206.8
C -96.6 152.4 -89.1
H 248.8 -198.0 237.3
H -58.6 236.4 -145.6
H 127.8 -86.5 302.3
C 4.2 47.5 -61.6
C -236.9 110.7 -126.1
O 72.0 53.2 -288.6
C 91.7 12.7 -175.9
H 175.8 -317.9 45.4
C 109.5 -123.2 91.8
C 191.8 -107.7 216.5
H -258.6 5.0 -122.1
H -242.0 283.0 14.4

Bonds of each atom but hydrogen, with their lengths:
C1: H4 108.0, H18 108.1, C19 133.9
C3: H2 108.0, C10 150.0, C15 150.3, H22 107.8
C8: H7 108.5, C14 134.9, C19 147.0
C10: C3 150.0, H12 108.1, C14 148.1, C15 151.0
C14: C8 134.9, C10 148.1, C17 148.1
C15: C3 150.3, H5 107.8, C10 151.0, H21 108.0
O16: C17 121.4
C17: H6 109.8, C14 148.1, O16 121.4
C19: C1 133.9, C8 147.0, C20 150.2
C20: H9 109.2, H11 108.8, H13 109.1, C19 150.2

Double bonds: C1=C19, C8=C14, O16=C17

SMILES: C=C(C)/C=C(\C=O)C1CC1

Atoms in the order of the SMILES: C1, C19, C20, C8, C14, C17, O16, C10, C3, C15